Calculated positions (Å), relaxed molecules. Atoms in no particular order

C1: at (0.384, -0.787, 0.136)
C2: at (1.608, -0.503, 0.968)
F3: at (1.209, 0.022, 2.187)
H4: at (-0.329, -1.408, 0.677)
O5: at (-2.251, 1.468, -1.280)
H6: at (2.256, 0.227, 0.489)
H7: at (-1.585, 2.152, -1.100)
H8: at (2.162, -1.419, 1.166)
C9: at (-0.302, 0.465, -0.321)
C10: at (-1.721, 0.312, -0.889)
O11: at (-2.274, -0.747, -0.972)
H12: at (0.653, -1.353, -0.760)
O13: at (0.188, 1.572, -0.298)

Bonds of each atom but hydrogen, with their lengths:
C1: C2 1.507, H4 1.089, C9 1.499, H12 1.093
C2: C1 1.507, F3 1.386, H6 1.087, H8 1.089
F3: C2 1.386
O5: H7 0.971, C10 1.330
C9: C1 1.499, C10 1.536, O13 1.211
C10: O5 1.330, C9 1.536, O11 1.198
O11: C10 1.198
O13: C9 1.211

Double bonds: C9=O13, C10=O11

SMILES: O=C(O)C(=O)CCF

Atoms in the order of the SMILES: O11, C10, O5, C9, O13, C1, C2, F3

H1: at (-2.511, -1.903, -0.049)
H2: at (-1.516, -1.207, -1.330)
H3: at (-2.962, -0.378, 2.582)
C4: at (-2.222, -0.970, -0.533)
H5: at (-3.577, 1.039, 1.727)
H6: at (-2.227, 1.205, 2.846)
H7: at (2.765, -0.779, 0.941)
H8: at (1.043, -3.457, 0.125)
C9: at (2.276, 1.925, -2.038)
C10: at (2.517, 1.182, -0.849)
C11: at (0.075, -0.531, 1.512)
H12: at (2.583, 2.948, -2.188)
H13: at (1.275, 1.507, -3.951)
H14: at (0.767, 0.269, 1.789)
C15: at (2.019, -0.090, -0.903)
Si16: at (-1.479, 0.214, 0.695)
O17: at (-0.633, -3.178, 1.246)
H18: at (-0.376, 1.673, -0.996)
H19: at (-3.104, -0.523, -0.994)
C20: at (0.384, -2.790, 0.701)
H21: at (-0.243, -1.027, 2.432)
H22: at (-0.550, 2.511, 0.546)
S23: at (1.251, -0.385, -2.414)
C24: at (-1.043, 1.825, -0.146)
H25: at (2.548, -2.056, -0.252)
C26: at (-2.672, 0.553, 2.092)
H27: at (3.038, 1.568, 0.015)
C28: at (2.102, -1.148, 0.154)
H29: at (-1.946, 2.317, -0.513)
N30: at (0.822, -1.511, 0.725)
C31: at (1.597, 1.198, -2.972)

Bonds of each atom but hydrogen, with their lengths:
C4: H1 1.090, H2 1.091, Si16 1.861, H19 1.091
C9: C10 1.423, H12 1.079, C31 1.365
C10: C9 1.423, C15 1.367, H27 1.080
C11: H14 1.093, Si16 1.907, H21 1.092, N30 1.462
C15: C10 1.367, S23 1.720, C28 1.498
Si16: C4 1.861, C11 1.907, C24 1.869, C26 1.868
O17: C20 1.217
C20: H8 1.100, O17 1.217, N30 1.352
S23: C15 1.720, C31 1.714
C24: Si16 1.869, H18 1.091, H22 1.092, H29 1.092
C26: H3 1.091, H5 1.090, H6 1.092, Si16 1.868
C28: H7 1.093, C15 1.498, H25 1.090, N30 1.448
N30: C11 1.462, C20 1.352, C28 1.448
C31: C9 1.365, H13 1.076, S23 1.714

Double bond: O17=C20
Aromatic bonds: C9:C10, C9:C31, C10:C15, C15:S23, S23:C31

SMILES: C[Si](C)(C)CN(C=O)Cc1cccs1

Atoms in the order of the SMILES: C4, Si16, C24, C26, C11, N30, C20, O17, C28, C15, C10, C9, C31, S23

H1: at (1.384, 0.736, -1.767)
N2: at (0.752, 0.662, -2.550)
C3: at (0.080, -1.108, 2.411)
C4: at (0.844, -1.631, 3.183)
H5: at (-1.976, 0.008, -0.857)
H6: at (-1.158, 1.528, -0.549)
H7: at (1.072, 0.686, -3.501)
H8: at (-1.153, 0.485, 1.834)
H9: at (1.788, 0.124, 0.918)
O10: at (-1.396, 0.428, -3.225)
C11: at (-0.574, 0.518, -2.330)
N12: at (1.166, 0.592, 0.269)
C13: at (-0.788, -0.463, 1.430)
H14: at (0.939, 1.489, 0.686)
H15: at (1.495, -2.101, 3.878)
C16: at (-1.003, 0.493, -0.870)
H17: at (0.245, -1.161, -0.311)
H18: at (-1.661, -1.092, 1.246)
C19: at (-0.055, -0.198, 0.106)

Bonds of each atom but hydrogen, with their lengths:
N2: H1 1.009, H7 1.004, C11 1.352
C3: C4 1.205, C13 1.460
C4: C3 1.205, H15 1.062
O10: C11 1.219
C11: N2 1.352, O10 1.219, C16 1.522
N12: H9 1.013, H14 1.015, C19 1.463
C13: C3 1.460, H8 1.093, H18 1.092, C19 1.536
C16: H5 1.087, H6 1.095, C11 1.522, C19 1.526
C19: N12 1.463, C13 1.536, C16 1.526, H17 1.091

Double bond: O10=C11
Triple bond: C3#C4

SMILES: C#CC[C@H](N)CC(N)=O

Atoms in the order of the SMILES: C4, C3, C13, C19, N12, C16, C11, N2, O10

C1: at (-0.433, 0.733, 0.411)
N2: at (-0.679, -1.701, 0.567)
C3: at (0.060, -0.661, 0.039)
H4: at (-2.676, -1.495, -0.131)
H5: at (-1.423, 0.893, -0.023)
H6: at (-2.455, -2.377, 1.385)
N7: at (1.097, -0.905, -0.666)
H8: at (1.559, -0.030, -0.898)
C9: at (1.210, 2.652, -0.437)
H10: at (-0.803, -3.759, 0.757)
C11: at (0.461, 1.792, -0.043)
H12: at (-2.301, -0.630, 1.371)
H13: at (-0.554, 0.787, 1.494)
H14: at (2.547, 4.241, -0.078)
H15: at (-0.580, -3.207, -0.920)
H16: at (2.917, 3.269, -1.501)
C17: at (-0.302, -3.031, 0.124)
C18: at (2.109, 3.698, -0.913)
C19: at (-2.100, -1.531, 0.800)
H20: at (1.573, 4.409, -1.540)
H21: at (0.773, -3.147, 0.204)

Bonds of each atom but hydrogen, with their lengths:
C1: C3 1.525, H5 1.093, C11 1.458, H13 1.091
N2: C3 1.381, C17 1.452, C19 1.450
C3: C1 1.525, N2 1.381, N7 1.277
N7: C3 1.277, H8 1.016
C9: C11 1.207, C18 1.459
C11: C1 1.458, C9 1.207
C17: N2 1.452, H10 1.087, H15 1.095, H21 1.084
C18: C9 1.459, H14 1.088, H16 1.087, H20 1.089
C19: N2 1.450, H4 1.095, H6 1.088, H12 1.085

Double bond: C3=N7
Triple bond: C9#C11

SMILES: CC#CCC(=N)N(C)C

Atoms in the order of the SMILES: C18, C9, C11, C1, C3, N7, N2, C19, C17

C1: at (-1.388, -2.560, -1.039)
O2: at (3.487, 1.584, 2.000)
H3: at (0.388, 0.313, -1.466)
C4: at (-0.527, -1.625, -1.618)
C5: at (1.589, 2.364, 0.782)
H6: at (3.297, 4.166, 0.201)
H7: at (-1.265, 1.315, 1.757)
C8: at (3.002, 2.403, 1.242)
H9: at (-2.268, -0.760, 1.707)
C10: at (-1.619, -3.897, -1.682)
H11: at (1.165, 0.681, 1.930)
H12: at (1.231, 3.111, 0.087)
H13: at (-0.955, -4.651, -1.257)
H14: at (-1.866, 2.139, -0.400)
H15: at (-2.683, -2.937, 0.626)
H16: at (4.667, 3.560, 1.064)
C17: at (-0.285, -0.402, -1.009)
N18: at (3.731, 3.434, 0.727)
C19: at (0.773, 1.414, 1.234)
C20: at (-0.910, -0.077, 0.194)
H21: at (-1.429, -3.855, -2.753)
C22: at (-2.007, -2.230, 0.164)
H23: at (-0.040, -1.862, -2.555)
H24: at (-2.643, -4.235, -1.530)
C25: at (-0.661, 1.267, 0.843)
O26: at (-1.007, 2.340, -0.022)
C27: at (-1.773, -1.001, 0.774)

Bonds of each atom but hydrogen, with their lengths:
C1: C4 1.397, C10 1.501, C22 1.393
O2: C8 1.217
C4: C1 1.397, C17 1.388, H23 1.082
C5: C8 1.487, H12 1.081, C19 1.331
C8: O2 1.217, C5 1.487, N18 1.364
C10: C1 1.501, H13 1.091, H21 1.089, H24 1.089
C17: H3 1.083, C4 1.388, C20 1.394
N18: H6 1.000, C8 1.364, H16 1.003
C19: C5 1.331, H11 1.084, C25 1.494
C20: C17 1.394, C25 1.513, C27 1.391
C22: C1 1.393, H15 1.082, C27 1.392
C25: H7 1.097, C19 1.494, C20 1.513, O26 1.421
O26: H14 0.960, C25 1.421
C27: H9 1.083, C20 1.391, C22 1.392

Double bonds: O2=C8, C5=C19
Aromatic bonds: C1:C4, C1:C22, C4:C17, C17:C20, C20:C27, C22:C27

SMILES: Cc1ccc([C@H](O)/C=C/C(N)=O)cc1

Atoms in the order of the SMILES: C10, C1, C22, C27, C20, C25, O26, C19, C5, C8, N18, O2, C17, C4

H1: at (-1.297, -0.004, 1.990)
H2: at (2.624, -0.812, 0.412)
C3: at (2.060, -1.595, 0.893)
H4: at (1.032, -2.120, -0.996)
H5: at (-2.042, 2.221, 1.355)
H6: at (0.945, -3.422, 0.286)
N7: at (0.080, -0.155, 0.466)
C8: at (-0.893, 0.419, 1.066)
O9: at (0.567, 1.482, -1.774)
H10: at (-1.197, 0.406, -1.885)
C11: at (-0.845, 1.442, -1.833)
H12: at (0.782, 0.915, -1.017)
H13: at (-2.000, 3.067, -0.848)
H14: at (0.087, -1.728, 1.919)
H15: at (-1.132, 1.942, -2.755)
C16: at (0.579, -1.363, 1.023)
C17: at (-1.499, 2.125, -0.661)
C18: at (1.105, -2.382, 0.048)
C19: at (-1.510, 1.658, 0.598)
H20: at (2.556, -2.095, 1.711)

Bonds of each atom but hydrogen, with their lengths:
C3: H2 1.078, C16 1.505, C18 1.498, H20 1.079
N7: C8 1.279, C16 1.421
C8: H1 1.094, N7 1.279, C19 1.461
O9: C11 1.414, H12 0.970
C11: O9 1.414, H10 1.095, H15 1.087, C17 1.506
C16: C3 1.505, N7 1.421, H14 1.085, C18 1.505
C17: C11 1.506, H13 1.083, C19 1.343
C18: C3 1.498, H4 1.079, H6 1.079, C16 1.505
C19: H5 1.083, C8 1.461, C17 1.343

Double bonds: N7=C8, C17=C19

SMILES: OC/C=C\C=N\C1CC1

Atoms in the order of the SMILES: O9, C11, C17, C19, C8, N7, C16, C3, C18